# Proton affinities (calculated, isolated molecules, 298.15 K, machine-learned potential, ±0.02 eV)

## CCc1cc(C(C)(C)C)nc(NC(C)=O)n1

{"ion_formed": "CCc1cc(C(C)(C)C)nc(NC(C)=O)[nH+]1", "atom": "N", "proton_affinity_ev": 10.224}
{"ion_formed": "CCc1cc(C(C)(C)C)nc(NC(C)=[OH+])n1", "atom": "O", "proton_affinity_ev": 9.952}

## CCc1cc(C(C)=O)nc(S)n1

{"ion_formed": "CCc1cc(C(C)=O)[nH+]c(S)n1", "atom": "N", "proton_affinity_ev": 9.502}
{"ion_formed": "CCc1cc(C(C)=O)nc(S)[nH+]1", "atom": "N", "proton_affinity_ev": 9.376}
{"ion_formed": "CCc1cc(C(C)=[OH+])nc(S)n1", "atom": "O", "proton_affinity_ev": 8.852}
{"ion_formed": "CCc1cc(C(C)=O)nc([SH2+])n1", "atom": "S", "proton_affinity_ev": 7.958}

## CCc1cc(C(C)C)nc(O)n1

{"ion_formed": "CCc1cc(C(C)C)[nH+]c(O)n1", "atom": "N", "proton_affinity_ev": 9.785}
{"ion_formed": "CCc1cc(C(C)C)nc(O)[nH+]1", "atom": "N", "proton_affinity_ev": 9.773}
{"ion_formed": "CCc1cc(C(C)C)nc([OH2+])n1", "atom": "O", "proton_affinity_ev": 7.925}

## CCc1cc(C(C)C)nc(S)n1

{"ion_formed": "CCc1cc(C(C)C)[nH+]c(S)n1", "atom": "N", "proton_affinity_ev": 9.701}
{"ion_formed": "CCc1cc(C(C)C)nc(S)[nH+]1", "atom": "N", "proton_affinity_ev": 9.692}
{"ion_formed": "CCc1cc(C(C)C)nc([SH2+])n1", "atom": "S", "proton_affinity_ev": 8.246}

## CCc1cc(C)nc(CN)n1

{"ion_formed": "CCc1cc(C)nc(CN)[nH+]1", "atom": "N", "proton_affinity_ev": 10.177}
{"ion_formed": "CCc1cc(C)[nH+]c(CN)n1", "atom": "N", "proton_affinity_ev": 10.169}
{"ion_formed": "CCc1cc(C)nc(C[NH3+])n1", "atom": "N", "proton_affinity_ev": 9.934}

## CCc1cc(Cc2ccccc2)nc(SC)n1

{"ion_formed": "CCc1cc(Cc2ccccc2)[nH+]c(SC)n1", "atom": "N", "proton_affinity_ev": 10.035}
{"ion_formed": "CCc1cc(Cc2ccccc2)nc(SC)[nH+]1", "atom": "N", "proton_affinity_ev": 9.934}
{"ion_formed": "CCc1cc(Cc2ccccc2)nc([SH+]C)n1", "atom": "S", "proton_affinity_ev": 8.768}

## CCc1cc(OC)nc(NC(C)=O)n1

{"ion_formed": "CCc1cc(OC)nc(NC(C)=O)[nH+]1", "atom": "N", "proton_affinity_ev": 10.271}
{"ion_formed": "CCc1cc(OC)[nH+]c(NC(C)=O)n1", "atom": "N", "proton_affinity_ev": 9.992}
{"ion_formed": "CCc1cc(OC)nc(NC(C)=[OH+])n1", "atom": "O", "proton_affinity_ev": 9.794}
{"ion_formed": "CCc1cc([OH+]C)nc(NC(C)=O)n1", "atom": "O", "proton_affinity_ev": 7.918}

## CCc1cc(S)nc(C(N)=O)n1

{"ion_formed": "CCc1cc(S)nc(C(N)=O)[nH+]1", "atom": "N", "proton_affinity_ev": 9.875}
{"ion_formed": "CCc1cc(S)[nH+]c(C(N)=O)n1", "atom": "N", "proton_affinity_ev": 9.692}
{"ion_formed": "CCc1cc(S)nc(C(N)=[OH+])n1", "atom": "O", "proton_affinity_ev": 9.611}
{"ion_formed": "CCc1cc([SH2+])nc(C(N)=O)n1", "atom": "S", "proton_affinity_ev": 7.813}

## CCc1cc(SC)nc(CN)n1

{"ion_formed": "CCc1cc(SC)nc(CN)[nH+]1", "atom": "N", "proton_affinity_ev": 10.270}
{"ion_formed": "CCc1cc(SC)[nH+]c(CN)n1", "atom": "N", "proton_affinity_ev": 10.072}
{"ion_formed": "CCc1cc(SC)nc(C[NH3+])n1", "atom": "N", "proton_affinity_ev": 9.927}
{"ion_formed": "CCc1cc([SH+]C)nc(CN)n1", "atom": "S", "proton_affinity_ev": 8.441}

## CCc1cc(SC)nc(S(C)(=O)=O)n1

{"ion_formed": "CCc1cc(SC)nc(S(C)(=O)=O)[nH+]1", "atom": "N", "proton_affinity_ev": 9.619}
{"ion_formed": "CCc1cc(SC)[nH+]c(S(C)(=O)=O)n1", "atom": "N", "proton_affinity_ev": 9.436}
{"ion_formed": "CCc1cc(SC)nc(S(C)(=O)=[OH+])n1", "atom": "O", "proton_affinity_ev": 8.903}
{"ion_formed": "CCc1cc([SH+]C)nc(S(C)(=O)=O)n1", "atom": "S", "proton_affinity_ev": 8.167}

## CCc1nc(C#N)cc(OC(C)=O)n1

{"ion_formed": "CCc1nc(C#N)cc(OC(C)=O)[nH+]1", "atom": "N", "proton_affinity_ev": 9.215}
{"ion_formed": "CCc1nc(OC(C)=O)cc(C#N)[nH+]1", "atom": "N", "proton_affinity_ev": 9.164}
{"ion_formed": "CCc1nc(C#[NH+])cc(OC(C)=O)n1", "atom": "N", "proton_affinity_ev": 8.165}

## CCc1nc(C(=O)O)cc(C(F)(F)F)n1

{"ion_formed": "CCc1nc(C(F)(F)F)cc(C(=O)O)[nH+]1", "atom": "N", "proton_affinity_ev": 9.067}
{"ion_formed": "CCc1nc(C(=O)O)cc(C(F)(F)F)[nH+]1", "atom": "N", "proton_affinity_ev": 8.831}
{"ion_formed": "CCc1nc(C(O)=[OH+])cc(C(F)(F)F)n1", "atom": "O", "proton_affinity_ev": 8.310}